# Calculated geometry and vibrations (isolated molecules, Å, at the energy minimum)

## FCCOCc1ccccc1, C9H11FO

Vibrational wavenumbers, cm⁻¹: 18, 31, 74, 129, 212, 231, 280, 329, 408, 410, 470, 535, 626, 634, 709, 748, 820, 864, 868, 906, 926, 991, 1008, 1018, 1026, 1048, 1067, 1106, 1108, 1147, 1170, 1173, 1196, 1235, 1269, 1287, 1314, 1332, 1356, 1396, 1413, 1453, 1488, 1498, 1505, 1506, 1533, 1635, 1655, 2986, 2998, 3046, 3066, 3089, 3124, 3168, 3182, 3191, 3199, 3208
Zero-point energy: 4.985 eV
Entropy at 298.15 K (vibrations below 60 cm^-1 counted as 60): 420.8 J/(mol K)
Rotational constants (GHz): 2.098, 0.620, 0.535

22
C9H11FO
F 2.058 -2.709 -0.087
C 0.849 -3.202 0.375
C -0.154 -2.092 0.486
O -0.529 -1.699 -0.815
C -1.340 -0.541 -0.819
C -0.594 0.709 -0.422
C 0.717 0.907 -0.853
C 1.398 2.069 -0.513
C 0.774 3.046 0.258
C -0.531 2.853 0.692
C -1.209 1.684 0.357
H 0.507 -3.959 -0.329
H 1.023 -3.653 1.352
H 0.287 -1.257 1.039
H -1.028 -2.454 1.042
H -1.706 -0.452 -1.841
H -2.206 -0.678 -0.161
H 1.203 0.137 -1.438
H 2.416 2.212 -0.847
H 1.305 3.950 0.522
H -1.019 3.603 1.298
H -2.221 1.528 0.707

## FCCOCc1cccs1, C7H9FOS

Vibrational wavenumbers, cm⁻¹: 30, 46, 60, 117, 196, 231, 282, 342, 408, 494, 543, 574, 659, 685, 716, 765, 843, 865, 873, 911, 917, 1006, 1058, 1068, 1099, 1108, 1140, 1162, 1205, 1251, 1269, 1305, 1316, 1384, 1399, 1414, 1451, 1481, 1495, 1504, 1506, 1580, 2994, 3007, 3037, 3066, 3106, 3124, 3206, 3224, 3253
Zero-point energy: 4.078 eV
Entropy at 298.15 K (vibrations below 60 cm^-1 counted as 60): 419.4 J/(mol K)
Rotational constants (GHz): 2.791, 0.525, 0.512

19
C7H9FOS
F 3.799 0.638 1.145
C 2.543 0.518 1.714
C 1.483 0.539 0.653
O 1.543 -0.675 -0.061
C 0.684 -0.695 -1.185
C -0.765 -0.578 -0.829
C -1.646 0.392 -1.217
C -2.951 0.207 -0.681
C -3.027 -0.900 0.114
S -1.527 -1.720 0.207
H 2.512 -0.421 2.264
H 2.406 1.355 2.399
H 1.648 1.389 -0.018
H 0.504 0.664 1.131
H 0.932 0.123 -1.871
H 0.892 -1.638 -1.687
H -1.366 1.210 -1.865
H -3.785 0.864 -0.869
H -3.881 -1.271 0.655

## FCOCS, C2H5FOS

Vibrational wavenumbers, cm⁻¹: 66, 183, 268, 289, 469, 576, 705, 816, 958, 1025, 1067, 1144, 1207, 1292, 1329, 1357, 1446, 1492, 1536, 2709, 3068, 3082, 3162, 3169
Zero-point energy: 2.010 eV
Entropy at 298.15 K (vibrations below 60 cm^-1 counted as 60): 326.6 J/(mol K)
Rotational constants (GHz): 9.144, 2.029, 1.934

10
C2H5FOS
F -1.325 -0.026 1.718
C -1.191 0.535 0.461
O -0.684 -0.389 -0.424
C 0.657 -0.756 -0.171
S 1.873 0.544 -0.501
H -2.179 0.808 0.107
H -0.533 1.397 0.569
H 0.796 -1.031 0.873
H 0.855 -1.614 -0.802
H 1.731 0.533 -1.830

## FCOCc1ccccc1, C8H9FO

Vibrational wavenumbers, cm⁻¹: 25, 42, 111, 179, 250, 344, 409, 419, 484, 571, 618, 627, 711, 758, 832, 864, 928, 965, 991, 1004, 1009, 1019, 1023, 1050, 1106, 1155, 1174, 1198, 1206, 1241, 1284, 1319, 1340, 1362, 1400, 1449, 1490, 1512, 1534, 1536, 1636, 1656, 3053, 3062, 3122, 3150, 3176, 3180, 3190, 3199, 3209
Zero-point energy: 4.226 eV
Entropy at 298.15 K (vibrations below 60 cm^-1 counted as 60): 392.6 J/(mol K)
Rotational constants (GHz): 2.883, 0.775, 0.705

19
C8H9FO
F 2.869 -1.630 1.064
C 1.819 -0.961 1.673
O 1.892 0.384 1.421
C 1.610 0.726 0.059
C 0.177 0.465 -0.312
C -0.147 -0.390 -1.361
C -1.477 -0.628 -1.696
C -2.494 -0.017 -0.974
C -2.178 0.837 0.082
C -0.851 1.077 0.408
H 0.903 -1.409 1.282
H 1.917 -1.097 2.745
H 2.284 0.182 -0.604
H 1.841 1.786 -0.008
H 0.646 -0.875 -1.916
H -1.717 -1.293 -2.513
H -3.527 -0.203 -1.228
H -2.967 1.313 0.646
H -0.602 1.733 1.232

## Fc1ccc(COCC(F)F)cc1, C9H9F3O

Vibrational wavenumbers, cm⁻¹: 18, 26, 43, 102, 151, 176, 228, 307, 333, 395, 418, 422, 438, 487, 516, 583, 595, 644, 714, 773, 834, 845, 860, 927, 954, 982, 996, 1033, 1043, 1114, 1123, 1142, 1161, 1176, 1180, 1235, 1266, 1269, 1289, 1320, 1333, 1359, 1397, 1409, 1450, 1474, 1502, 1511, 1553, 1646, 1660, 3007, 3013, 3066, 3098, 3115, 3178, 3194, 3217, 3217
Zero-point energy: 4.557 eV
Entropy at 298.15 K (vibrations below 60 cm^-1 counted as 60): 453.3 J/(mol K)
Rotational constants (GHz): 1.472, 0.363, 0.333

22
C9H9F3O
F 2.442 3.492 -1.029
C 1.871 2.426 -0.446
C 1.122 2.613 0.699
C 0.526 1.500 1.286
C 0.687 0.231 0.741
C 0.056 -0.977 1.384
O -0.578 -1.829 0.446
C -1.725 -1.249 -0.122
C -2.177 -2.161 -1.231
F -1.302 -2.107 -2.265
F -3.378 -1.728 -1.693
C 1.450 0.080 -0.418
C 2.046 1.178 -1.022
H 1.005 3.605 1.108
H -0.074 1.629 2.178
H 0.813 -1.598 1.861
H -0.657 -0.660 2.153
H -2.530 -1.161 0.615
H -1.520 -0.262 -0.548
H -2.272 -3.200 -0.921
H 1.559 -0.902 -0.856
H 2.635 1.082 -1.922

## Fc1ccc(COC[C@@H]2CO2)cc1, C10H11FO2

Vibrational wavenumbers, cm⁻¹: 29, 44, 70, 97, 142, 189, 269, 328, 337, 392, 411, 423, 425, 495, 528, 580, 644, 719, 778, 792, 833, 846, 865, 868, 926, 957, 972, 981, 988, 1035, 1041, 1101, 1115, 1126, 1160, 1162, 1177, 1192, 1238, 1262, 1275, 1289, 1319, 1322, 1346, 1370, 1402, 1451, 1462, 1485, 1508, 1533, 1553, 1646, 1658, 3018, 3046, 3097, 3107, 3113, 3145, 3185, 3192, 3209, 3215, 3216
Zero-point energy: 5.251 eV
Entropy at 298.15 K (vibrations below 60 cm^-1 counted as 60): 448.9 J/(mol K)
Rotational constants (GHz): 1.569, 0.437, 0.381

24
C10H11FO2
F -3.546 0.644 -2.798
C -2.373 0.280 -2.251
C -1.460 1.260 -1.914
C -0.250 0.869 -1.346
C 0.038 -0.475 -1.134
C 1.345 -0.902 -0.521
O 1.176 -1.589 0.715
C 0.630 -0.784 1.739
C 1.564 0.298 2.193
C 1.041 1.511 2.819
O 1.510 1.537 1.470
C -0.911 -1.436 -1.485
C -2.127 -1.067 -2.044
H -1.699 2.298 -2.088
H 0.470 1.619 -1.048
H 1.996 -0.034 -0.396
H 1.850 -1.620 -1.166
H -0.314 -0.328 1.423
H 0.432 -1.461 2.569
H 2.571 -0.018 2.441
H 1.654 2.051 3.527
H -0.030 1.626 2.928
H -0.695 -2.482 -1.311
H -2.872 -1.797 -2.324